Enthalpies of isomers of C10H13ClN8O4S, calculated (gas phase, 298.15 K, from a machine-learned potential, ±0.015 eV)

isomer,relative enthalpy (eV)
CSc1[nH]nnc1[C@@](N)(OC[C@H](O)C=O)n1nc(C(N)=O)nc1Cl,0.088
CSc1[nH]nnc1[C@@](N)(OC[C@@H](O)C=O)n1nc(C(N)=O)nc1Cl,0.000